**Calculated tautomers (isolated molecules, 298.15 K, ±0.019 eV)**

| tautomer A | tautomer B | ΔH (A to B) (eV) | ΔG (A to B) (eV) |
| --- | --- | --- | --- |
| CCCN(C)C(=O)COC | CCCN(C)C(O)=COC | 0.946 | 0.966 |
| CCCN(C)C(=O)CS | CCCN(C)C(O)C=S | 1.182 | 1.233 |
| CCCN(C)C(=O)CS | CCCN(C)C(O)=CS | 0.731 | 0.776 |
| CCCN(C)C(=O)Cc1ccccc1 | CCCN(C)C(O)=Cc1ccccc1 | 0.926 | 0.940 |
| CCN(C)C(=O)CBr | CCN(C)C(O)=CBr | 0.891 | 0.914 |
| CCN(C)C(=O)CC#N | CCN(C)C(O)=CC#N | 0.537 | 0.551 |
| CCN(C)C(=O)CC(=O)OC | CCN(C)C(O)=CC(=O)OC | 0.194 | 0.224 |
| CCN(C)C(=O)CC(=O)OC | CCN(C)C(=O)C=C(O)OC | 0.333 | 0.355 |